# Tautomers (calculated, isolated molecules, 298.15 K, ±1.4 to 4 kJ/mol)

| tautomer A | tautomer B | ΔH (A to B) (kJ/mol) | ΔG (A to B) (kJ/mol) |
| --- | --- | --- | --- |
| CC(C)CN(C)C(=O)CN(C)C | CC(C)CN(C)C(O)=CN(C)C | 81.5 | 83.0 |
| C=C(C)CCN=O | C=C(C)CC=NO | -66.8 | -66.5 |
| O=C(c1ccccc1)C1CO1 | OC(=C1CO1)c1ccccc1 | 75.5 | 74.8 |
| C#CC1CCNC(=O)C1 | C#CC1C=C(O)NCC1 | 90.0 | 89.7 |
| C#CC1CCNC(=O)C1 | C#CC1CCN=C(O)C1 | 38.4 | 39.0 |
| CC(=O)NC1CCN(C(C)C)C1 | CC(O)=NC1CCN(C(C)C)C1 | 44.8 | 51.7 |
| CC(=O)NC1CCN(C(C)C)C1 | C=C(O)NC1CCN(C(C)C)C1 | 102.0 | 106.2 |
| CC(=O)NCC#CCCN | CC(O)=NCC#CCCN | 52.2 | 58.0 |
| CC(=O)NCC#CCCN | C=C(O)NCC#CCCN | 97.0 | 104.6 |
| C#CC(C#N)NC(=O)c1ccccc1 | C#CC(C#N)N=C(O)c1ccccc1 | 51.3 | 53.1 |
| CC(=O)Nc1ccc(OC(C)=O)c(C(C)(C)C)c1 | C=C(O)Oc1ccc(N=C(C)O)cc1C(C)(C)C | 142.8 | 147.5 |
| CC(=O)Nc1ccc(OC(C)=O)c(C(C)(C)C)c1 | C=C(O)Nc1ccc(OC(C)=O)c(C(C)(C)C)c1 | 101.5 | 103.8 |
| CC(=O)Nc1ccc(OC(C)=O)c(C(C)(C)C)c1 | C=C(O)Oc1ccc(NC(C)=O)cc1C(C)(C)C | 101.5 | 104.1 |
| CC(=O)Nc1ccc(OC(C)=O)c(C(C)(C)C)c1 | C=C(O)Nc1ccc(OC(=C)O)c(C(C)(C)C)c1 | 205.7 | 211.3 |
| CC(=O)N(C)c1ccc(C(O)c2cnn[nH]2)cc1[Si](C)(C)C | C=C(O)N(C)c1ccc(C(O)c2c[nH]nn2)cc1[Si](C)(C)C | 95.9 | 97.5 |
| CC(=O)N(C)c1ccc(C(O)c2cnn[nH]2)cc1[Si](C)(C)C | C=C(O)N(C)c1ccc(C(O)c2cn[nH]n2)cc1[Si](C)(C)C | 86.8 | 88.4 |
| CC(=O)N(C)c1ccc(C(O)c2cnn[nH]2)cc1[Si](C)(C)C | CC(=O)N(C)c1ccc(C(O)c2cn[nH]n2)cc1[Si](C)(C)C | -14.0 | -13.2 |
| CC(=O)N(C)c1ccc(C(O)c2cnn[nH]2)cc1[Si](C)(C)C | CC(=O)N(C)c1ccc(C(O)c2c[nH]nn2)cc1[Si](C)(C)C | -0.1 | -0.3 |
| CC(=O)Nc1cc(Br)ccn1 | CC(O)=Nc1cc(Br)ccn1 | 25.3 | 29.3 |
| CC(=O)Nc1cc(Br)ccn1 | CC(=O)N=c1cc(Br)cc[nH]1 | 35.7 | 37.9 |
| CC(=O)Nc1cc(Br)ccn1 | C=C(O)N=c1cc(Br)cc[nH]1 | 143.9 | 147.4 |
| CC(=O)Nc1cc(Br)ccn1 | C=C(O)Nc1cc(Br)ccn1 | 90.2 | 94.1 |
| CC(C)(C)CC(=O)NCCO | CC(C)(C)CC(O)=NCCO | 60.2 | 59.3 |
| CC(C)(C)CC(=O)NCCO | CC(C)(C)C=C(O)NCCO | 114.7 | 113.9 |
| CC(=O)c1nc2ccc(S(C)(=O)=O)cc2[nH]1 | C=C(O)c1nc2ccc(S(C)(=O)=O)cc2[nH]1 | 43.2 | 46.5 |
| CC(=O)c1nc2ccc(S(C)(=O)=O)cc2[nH]1 | C=C(O)c1nc2cc(S(C)(=O)=O)ccc2[nH]1 | 43.7 | 47.0 |
| CC(=O)c1nc2ccc(S(C)(=O)=O)cc2[nH]1 | CC(=O)c1nc2cc(S(C)(=O)=O)ccc2[nH]1 | -0.4 | -0.5 |
| CC(=O)c1nc2ccc(S(C)(=O)=O)cc2[nH]1 | C=C(O)C1N=c2ccc(S(C)(=O)=O)cc2=N1 | 207.3 | 210.0 |